Reaction thermochemistry (calculated, gas phase, 298.15 K, ±3 kJ/mol):

reaction,type,heat of reaction (kJ/mol)
COC(=O)c1cccc(CCCN)c1 + ClCl → NCCCc1cccc(C(=O)OCCl)c1 + Cl,chlorination of a saturated carbon,-113.0
SN1CCOC(c2ccccc2)C1 + ClCl → SN1CCOC(c2ccccc2Cl)C1 + Cl,chlorination of the aromatic ring,-133.9
COCC#CC[Si](C)(C)C + ClCl → COC(Cl)C#CC[Si](C)(C)C + Cl,chlorination of a saturated carbon,-131.6
CC(=O)COC(=O)C(N)C1CC1 + NO → CC(COC(=O)C(N)C1CC1)=NO + O,oxime formation,-44.1
Nc1ccncc1Br + O[N+](=O)[O-] → Nc1cc([N+](=O)[O-])ncc1Br + O,nitration of the aromatic ring with nitric acid,-120.1
c1cnc2occc2c1 + O[N+](=O)[O-] → O=[N+]([O-])c1ccnc2occc12 + O,nitration of the aromatic ring with nitric acid,-118.3